Calculated conformers (gas phase, atoms numbered as in the SMILES, hydrogens last, ±0.4 kJ/mol):

C[S@](=O)[C@@H]1CC[C@H](Oc2ccccc2)C1=O

conformer	shape	energy above the lowest (kJ/mol)
1	C1-S2-C4-C5 73°; C6-C7-O8-C9 171°; C7-O8-C9-C10 7°	0.00
2	C1-S2-C4-C5 174°; C6-C7-O8-C9 153°; C7-O8-C9-C10 -163°	2.31
3	C1-S2-C4-C5 177°; C6-C7-O8-C9 179°; C7-O8-C9-C10 -5°	3.51
4	C1-S2-C4-C5 174°; C6-C7-O8-C9 78°; C7-O8-C9-C10 -178°	4.17
5	C1-S2-C4-C5 66°; C6-C7-O8-C9 152°; C7-O8-C9-C10 22°	4.28

C[S@](=O)[C@@H]1CC[C@@H](Oc2ccccc2)C1=O

conformer	shape	energy above the lowest (kJ/mol)
1	C1-S2-C4-C5 -178°; C6-C7-O8-C9 -162°; C7-O8-C9-C10 -7°	0.00
2	C1-S2-C4-C5 180°; C6-C7-O8-C9 -162°; C7-O8-C9-C10 -12°	4.77
3	C1-S2-C4-C5 180°; C6-C7-O8-C9 -78°; C7-O8-C9-C10 -2°	7.26
4	C1-S2-C4-C5 63°; C6-C7-O8-C9 -168°; C7-O8-C9-C10 169°	12.64

C[S@](=O)[C@H]1CC[C@H](S)C1=O

conformer	shape	energy above the lowest (kJ/mol)
1	C1-S2-C4-C5 166°; C6-C7-S8-H20 -166°	0.00
2	C1-S2-C4-C5 75°; C6-C7-S8-H20 -168°	4.12
3	C1-S2-C4-C5 65°; C6-C7-S8-H20 -150°	5.41
4	C1-S2-C4-C5 167°; C6-C7-S8-H20 -157°	5.56
5	C1-S2-C4-C5 165°; C6-C7-S8-H20 -55°	8.22

C[S@](=O)[C@H]1CC[C@@H](S)C1=O

conformer	shape	energy above the lowest (kJ/mol)
1	C1-S2-C4-C5 66°; C6-C7-S8-H20 71°	0.00
2	C1-S2-C4-C5 167°; C6-C7-S8-H20 160°	0.99
3	C1-S2-C4-C5 168°; C6-C7-S8-H20 167°	1.85
4	C1-S2-C4-C5 70°; C6-C7-S8-H20 162°	9.07

C[S@](=O)[C@@H]1CC[C@H](S)C1=O

conformer	shape	energy above the lowest (kJ/mol)
1	C1-S2-C4-C5 175°; C6-C7-S8-H20 -77°	0.00
2	C1-S2-C4-C5 180°; C6-C7-S8-H20 -60°	2.57
3	C1-S2-C4-C5 175°; C6-C7-S8-H20 -163°	8.71
4	C1-S2-C4-C5 64°; C6-C7-S8-H20 -157°	10.35
5	C1-S2-C4-C5 73°; C6-C7-S8-H20 -167°	10.55

C[S@](=O)[C@@H]1CC[C@@H](S)C1=O

conformer	shape	energy above the lowest (kJ/mol)
1	C1-S2-C4-C5 -180°; C6-C7-S8-H20 166°	0.00
2	C1-S2-C4-C5 -179°; C6-C7-S8-H20 148°	3.27
3	C1-S2-C4-C5 179°; C6-C7-S8-H20 -46°	9.23
4	C1-S2-C4-C5 64°; C6-C7-S8-H20 167°	10.12
5	C1-S2-C4-C5 74°; C6-C7-S8-H20 152°	13.77